# Heats of reaction, calculated (gas phase, 298.15 K, ±0.5 kcal/mol)

{"reaction": "C=CCN=CC=O + [H][H] = C=CCN=CCO", "type": "hydrogenation of the C=O bond", "delta_h_kcal_per_mol": -20.2, "delta_g_kcal_per_mol": -11.2, "log10_k": 8.2}